**Enthalpies of homolysis of ON=Cc1cnoc1, calculated (gas phase, 298.15 K, from a machine-learned potential, ±0.5 kcal/mol)**

bond	radicals formed	enthalpy of homolysis (kcal/mol)
C-C	[CH]=NO + [c]1cnoc1	120.6
C-H	ON=Cc1[c]onc1 + hydrogen atom ([H])	119.4
C-H	ON=Cc1[c]noc1 + hydrogen atom ([H])	117.2
C-H	ON=[C]c1cnoc1 + hydrogen atom ([H])	106.0
O-H	[O]N=Cc1cnoc1 + hydrogen atom ([H])	84.5
N-O	hydroxyl radical ([OH]) + [N]=Cc1cnoc1	64.5